Computed tautomeric equilibria (gas phase, 298.15 K, machine-learned potential, ±0.4 kcal/mol)

{"tautomer_a": "CC(=O)C1CC(C)CN1", "tautomer_b": "CC(O)=C1CC(C)CN1", "delta_h_a_to_b_kcal_per_mol": 7.5, "delta_g_a_to_b_kcal_per_mol": 8.1}
{"tautomer_a": "CC(=O)C1CC(C)CN1", "tautomer_b": "C=C(O)C1CC(C)CN1", "delta_h_a_to_b_kcal_per_mol": 9.8, "delta_g_a_to_b_kcal_per_mol": 11.0}
{"tautomer_a": "c1onc2c1CCN2", "tautomer_b": "C1=C2CCN=C2NO1", "delta_h_a_to_b_kcal_per_mol": 17.1, "delta_g_a_to_b_kcal_per_mol": 16.5}
{"tautomer_a": "CC(=O)NC=CCOO", "tautomer_b": "C=C(O)N=CCCOO", "delta_h_a_to_b_kcal_per_mol": 23.5, "delta_g_a_to_b_kcal_per_mol": 23.9}
{"tautomer_a": "CC(=O)NC=CCOO", "tautomer_b": "CC(O)=NC=CCOO", "delta_h_a_to_b_kcal_per_mol": 12.3, "delta_g_a_to_b_kcal_per_mol": 13.6}
{"tautomer_a": "CC(=O)NC=CCOO", "tautomer_b": "C=C(O)NC=CCOO", "delta_h_a_to_b_kcal_per_mol": 24.9, "delta_g_a_to_b_kcal_per_mol": 24.7}
{"tautomer_a": "CC(=O)NC=CCOO", "tautomer_b": "CC(=O)N=CCCOO", "delta_h_a_to_b_kcal_per_mol": 6.1, "delta_g_a_to_b_kcal_per_mol": 6.9}
{"tautomer_a": "CCC(N)C(N)=O", "tautomer_b": "CC=C(N)C(N)O", "delta_h_a_to_b_kcal_per_mol": 23.1, "delta_g_a_to_b_kcal_per_mol": 22.5}
{"tautomer_a": "CCC(N)C(N)=O", "tautomer_b": "CCC(N)=C(N)O", "delta_h_a_to_b_kcal_per_mol": 21.4, "delta_g_a_to_b_kcal_per_mol": 21.2}
{"tautomer_a": "CCC(N)C(N)=O", "tautomer_b": "CCC(=N)C(N)O", "delta_h_a_to_b_kcal_per_mol": 19.4, "delta_g_a_to_b_kcal_per_mol": 19.2}
{"tautomer_a": "CCC(N)C(N)=O", "tautomer_b": "CCC(N)C(=N)O", "delta_h_a_to_b_kcal_per_mol": 12.4, "delta_g_a_to_b_kcal_per_mol": 12.6}
{"tautomer_a": "O=CC(=O)C(F)F", "tautomer_b": "O=CC(O)=C(F)F", "delta_h_a_to_b_kcal_per_mol": 2.5, "delta_g_a_to_b_kcal_per_mol": 3.3}
{"tautomer_a": "CC(CC(N)=O)C(=O)O", "tautomer_b": "CC(CC(=N)O)=C(O)O", "delta_h_a_to_b_kcal_per_mol": 34.9, "delta_g_a_to_b_kcal_per_mol": 35.1}
{"tautomer_a": "CC(CC(N)=O)C(=O)O", "tautomer_b": "CC(C=C(N)O)C(=O)O", "delta_h_a_to_b_kcal_per_mol": 21.3, "delta_g_a_to_b_kcal_per_mol": 21.7}
{"tautomer_a": "CC(CC(N)=O)C(=O)O", "tautomer_b": "CC(CC(=N)O)C(=O)O", "delta_h_a_to_b_kcal_per_mol": 12.2, "delta_g_a_to_b_kcal_per_mol": 12.8}
{"tautomer_a": "CC(CC(N)=O)C(=O)O", "tautomer_b": "CC(CC(N)=O)=C(O)O", "delta_h_a_to_b_kcal_per_mol": 20.1, "delta_g_a_to_b_kcal_per_mol": 20.0}
{"tautomer_a": "O=C1OC(F)CC1S", "tautomer_b": "OC1=C(S)CC(F)O1", "delta_h_a_to_b_kcal_per_mol": 18.8, "delta_g_a_to_b_kcal_per_mol": 19.0}
{"tautomer_a": "O=C1OC(F)CC1S", "tautomer_b": "OC1OC(F)C=C1S", "delta_h_a_to_b_kcal_per_mol": 20.9, "delta_g_a_to_b_kcal_per_mol": 20.7}
{"tautomer_a": "O=C1OC(F)CC1S", "tautomer_b": "OC1OC(F)CC1=S", "delta_h_a_to_b_kcal_per_mol": 22.6, "delta_g_a_to_b_kcal_per_mol": 22.8}
{"tautomer_a": "C=CCC(=O)OO", "tautomer_b": "C=CC=C(O)OO", "delta_h_a_to_b_kcal_per_mol": 21.4, "delta_g_a_to_b_kcal_per_mol": 21.0}
{"tautomer_a": "COC(=O)CC(O)S", "tautomer_b": "COC(O)=CC(O)S", "delta_h_a_to_b_kcal_per_mol": 24.2, "delta_g_a_to_b_kcal_per_mol": 24.4}
{"tautomer_a": "NCC(N)C(=O)NCF", "tautomer_b": "N=C(CN)C(O)NCF", "delta_h_a_to_b_kcal_per_mol": 19.5, "delta_g_a_to_b_kcal_per_mol": 19.7}
{"tautomer_a": "NCC(N)C(=O)NCF", "tautomer_b": "N=CC(N)C(O)NCF", "delta_h_a_to_b_kcal_per_mol": 20.6, "delta_g_a_to_b_kcal_per_mol": 20.6}
{"tautomer_a": "NCC(N)C(=O)NCF", "tautomer_b": "NCC(N)C(O)=NCF", "delta_h_a_to_b_kcal_per_mol": 15.0, "delta_g_a_to_b_kcal_per_mol": 15.1}
{"tautomer_a": "NCC(N)C(=O)NCF", "tautomer_b": "NC=C(N)C(O)NCF", "delta_h_a_to_b_kcal_per_mol": 22.1, "delta_g_a_to_b_kcal_per_mol": 21.7}
{"tautomer_a": "Cc1ncc(S)cn1", "tautomer_b": "CC1=NCC(=S)C=N1", "delta_h_a_to_b_kcal_per_mol": 25.7, "delta_g_a_to_b_kcal_per_mol": 26.9}
{"tautomer_a": "Cc1ncc(S)cn1", "tautomer_b": "C=C1N=CC(=S)CN1", "delta_h_a_to_b_kcal_per_mol": 32.4, "delta_g_a_to_b_kcal_per_mol": 34.1}
{"tautomer_a": "Cc1ncc(S)cn1", "tautomer_b": "C=C1N=CC(S)=CN1", "delta_h_a_to_b_kcal_per_mol": 23.0, "delta_g_a_to_b_kcal_per_mol": 24.2}
{"tautomer_a": "O=C(O)CN1CC1", "tautomer_b": "OC(O)=CN1CC1", "delta_h_a_to_b_kcal_per_mol": 21.4, "delta_g_a_to_b_kcal_per_mol": 21.0}